Effects of one substituent, computed (isolated molecules, 298.15 K, ±0.5 kcal/mol)

Bond dissociation enthalpy

substituent    molecule               product                      bond dissociation enthalpy (kcal/mol)
acetyl         C=CC(OC(=O)CCC)C(C)=O  C=C[CH]C(C)=O + CCCC([O])=O  69.4
H              C=CCOC(=O)CCC          [CH2]C=C + CCCC([O])=O       73.7
methoxymethyl  C=CC(COC)OC(=O)CCC     C=C[CH]COC + CCCC([O])=O     75.5
cyclobutyl     C=CC(OC(=O)CCC)C1CCC1  C=C[CH]C1CCC1 + CCCC([O])=O  75.7
ethyl          C=CC(CC)OC(=O)CCC      C=C[CH]CC + CCCC([O])=O      76.1

substituent   molecule              product                      bond dissociation enthalpy (kcal/mol)
silyl         NC(=O)C(C=O)C[SiH3]   NC(=O)[CH]C[SiH3] + [CH]=O   73.7
H             CC(C=O)C(N)=O         C[CH]C(N)=O + [CH]=O         76.7
vinyl         C=CCC(C=O)C(N)=O      C=CC[CH]C(N)=O + [CH]=O      77.8
fluoromethyl  NC(=O)C(C=O)CCF       NC(=O)[CH]CCF + [CH]=O       77.9
2-thienyl     NC(=O)C(C=O)Cc1cccs1  NC(=O)[CH]Cc1cccs1 + [CH]=O  77.9

Proton affinity

substituent     molecule                 product                      proton affinity (kcal/mol)
chloro          ClCOCCc1ccccc1           ClC[OH+]CCc1ccccc1           193.3
H               COCCc1ccccc1             C[OH+]CCc1ccccc1             201.9
methoxy         COCOCCc1ccccc1           COC[OH+]CCc1ccccc1           203.3
ethyl           CCCOCCc1ccccc1           CCC[OH+]CCc1ccccc1           206.6
4-methylphenyl  Cc1ccc(COCCc2ccccc2)cc1  Cc1ccc(C[OH+]CCc2ccccc2)cc1  209.6